**Bond dissociation enthalpy by substituent, computed (isolated molecules, 298.15 K, ±0.02 eV)**

substituent,molecule,product,bond dissociation enthalpy (eV)
4-methoxyphenyl,COc1ccc(COC(C)=N)cc1,COc1ccc(COC(C)=[N])cc1 + [H],4.153
aminomethyl,CC(=N)OCCN,CC(=[N])OCCN + [H],4.222
bromo,CC(=N)OCBr,CC(=[N])OCBr + [H],4.229
cyclopropyl,CC(=N)OCC1CC1,CC(=[N])OCC1CC1 + [H],4.246
methylthio,CSCOC(C)=N,CSCOC(C)=[N] + [H],4.251
amino,CC(=N)OCN,CC(=[N])OCN + [H],4.255
methoxy,COCOC(C)=N,COCOC(C)=[N] + [H],4.257
4-fluorophenyl,CC(=N)OCc1ccc(F)cc1,CC(=[N])OCc1ccc(F)cc1 + [H],4.259
4-chlorophenyl,CC(=N)OCc1ccc(Cl)cc1,CC(=[N])OCc1ccc(Cl)cc1 + [H],4.262
oxiranyl,CC(=N)OCC1CO1,CC(=[N])OCC1CO1 + [H],4.265
propynyl,CC#CCOC(C)=N,CC#CCOC(C)=[N] + [H],4.265
carbamoyl,CC(=N)OCC(N)=O,CC(=[N])OCC(N)=O + [H],4.288
chloro,CC(=N)OCCl,CC(=[N])OCCl + [H],4.296
cyanomethyl,CC(=N)OCCC#N,CC(=[N])OCCC#N + [H],4.305
difluoromethyl,CC(=N)OCC(F)F,CC(=[N])OCC(F)F + [H],4.312
methoxycarbonyl,COC(=O)COC(C)=N,COC(=O)COC(C)=[N] + [H],4.312
acetyl,CC(=N)OCC(C)=O,CC(=[N])OCC(C)=O + [H],4.314
trifluoromethyl,CC(=N)OCC(F)(F)F,CC(=[N])OCC(F)(F)F + [H],4.318
methylsulfonyl,CC(=N)OCS(C)(=O)=O,CC(=[N])OCS(C)(=O)=O + [H],4.329
nitro,CC(=N)OC[N+](=O)[O-],CC(=[N])OC[N+](=O)[O-] + [H],4.363

substituent,molecule,product,bond dissociation enthalpy (eV)
acetyl,CC(=O)c1cocc1Cc1ccccc1,CC(=O)c1[c]occ1Cc1ccccc1 + [H],5.147
dimethylamino,CN(C)c1cocc1Cc1ccccc1,CN(C)c1[c]occ1Cc1ccccc1 + [H],5.151
isopropyl,CC(C)c1cocc1Cc1ccccc1,CC(C)c1[c]occ1Cc1ccccc1 + [H],5.166
ethyl,CCc1cocc1Cc1ccccc1,CCc1[c]occ1Cc1ccccc1 + [H],5.174
aminomethyl,NCc1cocc1Cc1ccccc1,NCc1[c]occ1Cc1ccccc1 + [H],5.176
carbamoyl,NC(=O)c1cocc1Cc1ccccc1,NC(=O)c1[c]occ1Cc1ccccc1 + [H],5.178
cyclopropyl,c1ccc(Cc2cocc2C2CC2)cc1,[c]1occ(Cc2ccccc2)c1C1CC1 + [H],5.180
vinyl,C=Cc1cocc1Cc1ccccc1,C=Cc1[c]occ1Cc1ccccc1 + [H],5.186
methoxycarbonyl,COC(=O)c1cocc1Cc1ccccc1,COC(=O)c1[c]occ1Cc1ccccc1 + [H],5.209
ethynyl,C#Cc1cocc1Cc1ccccc1,C#Cc1[c]occ1Cc1ccccc1 + [H],5.209
mercapto,Sc1cocc1Cc1ccccc1,Sc1[c]occ1Cc1ccccc1 + [H],5.213
methoxy,COc1cocc1Cc1ccccc1,COc1[c]occ1Cc1ccccc1 + [H],5.214
carboxy,O=C(O)c1cocc1Cc1ccccc1,O=C(O)c1[c]occ1Cc1ccccc1 + [H],5.214
cyano,N#Cc1cocc1Cc1ccccc1,N#Cc1[c]occ1Cc1ccccc1 + [H],5.231
fluoro,Fc1cocc1Cc1ccccc1,Fc1[c]occ1Cc1ccccc1 + [H],5.239
hydroxy,Oc1cocc1Cc1ccccc1,Oc1[c]occ1Cc1ccccc1 + [H],5.253
chloro,Clc1cocc1Cc1ccccc1,Clc1[c]occ1Cc1ccccc1 + [H],5.261
acetamido,CC(=O)Nc1cocc1Cc1ccccc1,CC(=O)Nc1[c]occ1Cc1ccccc1 + [H],5.265
methylsulfonyl,CS(=O)(=O)c1cocc1Cc1ccccc1,CS(=O)(=O)c1[c]occ1Cc1ccccc1 + [H],5.270
nitro,O=[N+]([O-])c1cocc1Cc1ccccc1,O=[N+]([O-])c1[c]occ1Cc1ccccc1 + [H],5.280

substituent,molecule,product,bond dissociation enthalpy (eV)
methoxy,CCc1c[nH]c2cc(OC)ccc12,CCC1=C[N]c2cc(OC)ccc21 + [H],3.814
methylthio,CCc1c[nH]c2cc(SC)ccc12,CCC1=C[N]c2cc(SC)ccc21 + [H],3.824
cyclopropyl,CCc1c[nH]c2cc(C3CC3)ccc12,CCC1=C[N]c2cc(C3CC3)ccc21 + [H],3.844
mercapto,CCc1c[nH]c2cc(S)ccc12,CCC1=C[N]c2cc(S)ccc21 + [H],3.846
acetamido,CCc1c[nH]c2cc(NC(C)=O)ccc12,CCC1=C[N]c2cc(NC(C)=O)ccc21 + [H],3.867
methyl,CCc1c[nH]c2cc(C)ccc12,CCC1=C[N]c2cc(C)ccc21 + [H],3.872
phenyl,CCc1c[nH]c2cc(-c3ccccc3)ccc12,CCC1=C[N]c2cc(-c3ccccc3)ccc21 + [H],3.874
benzyl,CCc1c[nH]c2cc(Cc3ccccc3)ccc12,CCC1=C[N]c2cc(Cc3ccccc3)ccc21 + [H],3.881
tert-butyl,CCc1c[nH]c2cc(C(C)(C)C)ccc12,CCC1=C[N]c2cc(C(C)(C)C)ccc21 + [H],3.884
aminomethyl,CCc1c[nH]c2cc(CN)ccc12,CCC1=C[N]c2cc(CN)ccc21 + [H],3.885
fluoro,CCc1c[nH]c2cc(F)ccc12,CCC1=C[N]c2cc(F)ccc21 + [H],3.885
H,CCc1c[nH]c2ccccc12,CCC1=C[N]c2ccccc21 + [H],3.901
chloro,CCc1c[nH]c2cc(Cl)ccc12,CCC1=C[N]c2cc(Cl)ccc21 + [H],3.904
bromo,CCc1c[nH]c2cc(Br)ccc12,CCC1=C[N]c2cc(Br)ccc21 + [H],3.911
carbamoyl,CCc1c[nH]c2cc(C(N)=O)ccc12,CCC1=C[N]c2cc(C(N)=O)ccc21 + [H],3.947
methoxycarbonyl,CCc1c[nH]c2cc(C(=O)OC)ccc12,CCC1=C[N]c2cc(C(=O)OC)ccc21 + [H],3.951
acetyl,CCc1c[nH]c2cc(C(C)=O)ccc12,CCC1=C[N]c2cc(C(C)=O)ccc21 + [H],3.951
carboxy,CCc1c[nH]c2cc(C(=O)O)ccc12,CCC1=C[N]c2cc(C(=O)O)ccc21 + [H],3.965
trifluoromethyl,CCc1c[nH]c2cc(C(F)(F)F)ccc12,CCC1=C[N]c2cc(C(F)(F)F)ccc21 + [H],3.969
nitro,CCc1c[nH]c2cc([N+](=O)[O-])ccc12,CCC1=C[N]c2cc([N+](=O)[O-])ccc21 + [H],4.000